**Conformers (computed, gas phase, atoms numbered as in the SMILES, hydrogens last, machine-learned potential, ±0.1 kcal/mol)**

C=C/C=C/C=N\S:

conformer	shape	energy above the lowest (kcal/mol)
1	C1-C2-C3-C4 180°; C3-C4-C5-N6 180°; C5-N6-S7-H14 180°	0.00
2	C1-C2-C3-C4 -180°; C3-C4-C5-N6 1°; C5-N6-S7-H14 180°	2.88
3	C1-C2-C3-C4 28°; C3-C4-C5-N6 179°; C5-N6-S7-H14 -179°	3.01
4	C1-C2-C3-C4 -179°; C3-C4-C5-N6 46°; C5-N6-S7-H14 4°	5.59

C=C/C=C\C=N\S:

conformer	shape	energy above the lowest (kcal/mol)
1	C1-C2-C3-C4 180°; C3-C4-C5-N6 -180°; C5-N6-S7-H14 -180°	0.00
2	C1-C2-C3-C4 179°; C3-C4-C5-N6 -2°; C5-N6-S7-H14 -180°	2.36
3	C1-C2-C3-C4 -42°; C3-C4-C5-N6 174°; C5-N6-S7-H14 179°	2.90

C=C/C=C/C=N\SC:

conformer	shape	energy above the lowest (kcal/mol)
1	C1-C2-C3-C4 180°; C3-C4-C5-N6 180°; C5-N6-S7-C8 -180°	0.00
2	C1-C2-C3-C4 180°; C3-C4-C5-N6 -1°; C5-N6-S7-C8 -179°	2.23
3	C1-C2-C3-C4 -26°; C3-C4-C5-N6 -179°; C5-N6-S7-C8 -180°	3.02

C=C/C=C\C=N/SC:

conformer	shape	energy above the lowest (kcal/mol)
1	C1-C2-C3-C4 -180°; C3-C4-C5-N6 -180°; C5-N6-S7-C8 -180°	0.00
2	C1-C2-C3-C4 -39°; C3-C4-C5-N6 167°; C5-N6-S7-C8 176°	2.74

C=C/C=C/C=N/c1ccc(Cl)cc1:

conformer	shape	energy above the lowest (kcal/mol)
1	C1-C2-C3-C4 180°; C3-C4-C5-N6 179°; C5-N6-C7-C8 -42°	0.00
2	C1-C2-C3-C4 2°; C3-C4-C5-N6 179°; C5-N6-C7-C8 140°	3.23
3	C1-C2-C3-C4 180°; C3-C4-C5-N6 0°; C5-N6-C7-C8 -91°	4.04
4	C1-C2-C3-C4 -30°; C3-C4-C5-N6 -6°; C5-N6-C7-C8 141°	5.62

C=C/C=C/C=N\c1ccc(Cl)cc1:

conformer	shape	energy above the lowest (kcal/mol)
1	C1-C2-C3-C4 -180°; C3-C4-C5-N6 -179°; C5-N6-C7-C8 -92°	0.00
2	C1-C2-C3-C4 25°; C3-C4-C5-N6 177°; C5-N6-C7-C8 -66°	2.78
3	C1-C2-C3-C4 -179°; C3-C4-C5-N6 -19°; C5-N6-C7-C8 109°	3.53